Calculated reaction enthalpies from bond strengths (gas phase, 298.15 K, bond dissociation enthalpies in kcal/mol, ±0.6 kcal/mol):

CN1CCC(c2ccccc2)C1 + chloromethane (CCl) -> methane (C) + CN1CCC(Cl)(c2ccccc2)C1: ΔH -5.4 kcal/mol
  broken: H-C in CN1CCC(c2ccccc2)C1 84.6, C-Cl in chloromethane (CCl) 83.6
  formed: H-C in methane (C) 104.7, C-Cl in CN1CCC(Cl)(c2ccccc2)C1 68.9